Computed enthalpies of homolysis (gas phase, 298.15 K, from a machine-learned potential, ±0.02 eV)

NCC(=O)C1CO1

bond  radicals formed                          enthalpy of homolysis (eV)
C-N   [NH2] (amino radical) + [CH2]C(=O)C1CO1  3.451
C-C   [CH2]N + O=[C]C1CO1                      3.425
C-C   NC[C]=O + [CH]1CO1                       3.820
N-H   [NH]CC(=O)C1CO1 + [H] (hydrogen atom)    4.351
C-H   N[CH]C(=O)C1CO1 + [H] (hydrogen atom)    3.243
C-H   NCC(=O)[C]1CO1 + [H] (hydrogen atom)     4.255
C-H   NCC(=O)C1[CH]O1 + [H] (hydrogen atom)    4.508

O=C=C(CF)C(F)(F)F

bond  radicals formed                             enthalpy of homolysis (eV)
C-C   O=C=[C]C(F)(F)F + [CH2]F                    4.269
C-F   [CH2]C(=C=O)C(F)(F)F + [F] (fluorine atom)  4.438
C-C   O=C=[C]CF + F[C](F)F                        4.227
C-F   O=C=C(CF)[C](F)F + [F] (fluorine atom)      5.296
C-H   O=C=C([CH]F)C(F)(F)F + [H] (hydrogen atom)  4.126

CSCC(=O)CCCO

bond  radicals formed                            enthalpy of homolysis (eV)
C-S   [CH3] (methyl radical) + O=C(C[S])CCCO     3.275
C-S   C[S] + [CH2]C(=O)CCCO                      3.009
C-C   [CH2]SC + O=[C]CCCO                        3.380
C-C   CSC[C]=O + [CH2]CCO                        3.773
C-C   [CH2]C(=O)CSC + [CH2]CO                    3.728
C-C   [CH2]CC(=O)CSC + [CH2]O                    3.832
C-O   [CH2]CCC(=O)CSC + [OH] (hydroxyl radical)  4.157
C-H   [CH2]SCC(=O)CCCO + [H] (hydrogen atom)     4.140
C-H   CS[CH]C(=O)CCCO + [H] (hydrogen atom)      3.669
C-H   CSCC(=O)[CH]CCO + [H] (hydrogen atom)      4.038
C-H   CSCC(=O)C[CH]CO + [H] (hydrogen atom)      4.324
C-H   CSCC(=O)CC[CH]O + [H] (hydrogen atom)      4.060
O-H   CSCC(=O)CCC[O] + [H] (hydrogen atom)       4.584